**Computed conformers of CC(=O)O[C@@H](NO)N1CC[C@@H](N)[C@@H]2C[C@H](S(C)(=O)=O)OC[C@@H]21 (gas phase, atoms numbered as in the SMILES, hydrogens last, from a machine-learned potential, ±0.004 eV)**

conformer  shape                                                                                                                                                                                                                                                                 ΔE (eV)
1          C1-C2-O4-C5 -177°; C2-O4-C5-N6 144°; O4-C5-N6-O7 174°; C5-N6-O7-H28 -40°; O4-C5-N8-C9 -44°; C5 on N8 axial; N12 on C11 equatorial; C14 on C13 equatorial; C21 on C22 axial; C11 on C13 axial; S16 on C15 axial; N8 on C22 equatorial; hydrogen bond O7-H···N8 2.13 Å  0.000
2          C1-C2-O4-C5 179°; C2-O4-C5-N6 157°; O4-C5-N6-O7 67°; C5-N6-O7-H28 113°; O4-C5-N8-C9 -21°                                                                                                                                                                              0.020
3          C1-C2-O4-C5 -178°; C2-O4-C5-N6 95°; O4-C5-N6-O7 -58°; C5-N6-O7-H28 -42°; O4-C5-N8-C9 -57°; C5 on N8 axial; N12 on C11 equatorial; C14 on C13 equatorial; C21 on C22 axial; C11 on C13 axial; S16 on C15 axial; N8 on C22 equatorial; hydrogen bond O7-H···O3 2.27 Å   0.044
4          C1-C2-O4-C5 -177°; C2-O4-C5-N6 68°; O4-C5-N6-O7 49°; C5-N6-O7-H28 102°; O4-C5-N8-C9 45°; hydrogen bond N6-H···O3 2.27 Å; hydrogen bond O7-H···O19 2.11 Å                                                                                                              0.056
5          C1-C2-O4-C5 174°; C2-O4-C5-N6 72°; O4-C5-N6-O7 -97°; C5-N6-O7-H28 51°; O4-C5-N8-C9 156°; hydrogen bond O7-H···O3 1.86 Å                                                                                                                                               0.094